Computed proton affinities (gas phase, 298.15 K, from a machine-learned potential, ±0.5 kcal/mol)

O=Cc1cncc(C(F)F)n1:

ion formed: atom, proton affinity (kcal/mol)
O=Cc1c[nH+]cc(C(F)F)n1: N, 200.5
O=Cc1cncc(C(F)F)[nH+]1: N, 200.4
[OH+]=Cc1cncc(C(F)F)n1: O, 188.0

O=Cc1cnn[nH]1:

O=Cc1c[nH+]n[nH]1: N, 206.8
O=Cc1cn[nH+][nH]1: N, 194.3
[OH+]=Cc1cnn[nH]1: O, 184.2

O=Cc1cnnnc1:

O=Cc1cn[nH+]nc1: N, 204.0
O=Cc1cnn[nH+]c1: N, 201.2
[OH+]=Cc1cnnnc1: O, 173.6

O=Cc1cnnnc1S:

O=Cc1c[nH+]nnc1S: N, 207.4
O=Cc1cn[nH+]nc1S: N, 207.1
O=Cc1cnn[nH+]c1S: N, 204.9
[OH+]=Cc1cnnnc1S: O, 181.1

O=Cc1cnsc1:

O=Cc1c[nH+]sc1: N, 203.0
[OH+]=Cc1cnsc1: O, 194.2

O=Cc1cnsn1:

O=Cc1c[nH+]sn1: N, 191.3
O=Cc1cns[nH+]1: N, 191.1
[OH+]=Cc1cnsn1: O, 187.3

O=Cc1nc(C(Br)(C=NO)NCCO)n[nH]1:

O=Cc1nc(C(Br)(C=NO)[NH2+]CCO)n[nH]1: N, 221.2
O=Cc1[nH]nc(C(Br)(C=NO)NCCO)[nH+]1: N, 218.3
O=Cc1nc(C(Br)(C=NO)NCCO)[nH+][nH]1: N, 210.5
O=Cc1nc(C(Br)(C=[NH+]O)NCCO)n[nH]1: N, 209.7

O=Cc1nc(C(F)F)c2c(C=O)nc(O)cc2n1:

O=Cc1nc2cc(O)nc(C=O)c2c(C(F)F)[nH+]1: N, 215.3
O=Cc1nc(C(F)F)c2c(C=O)nc(O)cc2[nH+]1: N, 211.8
O=Cc1nc(C(F)F)c2c(C=O)[nH+]c(O)cc2n1: N, 208.0
O=Cc1nc(O)cc2nc(C=[OH+])nc(C(F)F)c12: O, 196.1
O=Cc1nc(C(F)F)c2c(C=[OH+])nc(O)cc2n1: O, 195.4
O=Cc1nc(C(F)F)c2c(C=O)nc([OH2+])cc2n1: O, 162.6

O=Cc1ncc(F)[nH]1:

O=Cc1[nH]c(F)c[nH+]1: N, 209.2
[OH+]=Cc1ncc(F)[nH]1: O, 197.6

O=Cc1ncc(NO)c(S(=O)(=O)Nc2csnc2Cl)n1:

O=Cc1nc(S(=O)(=O)Nc2csnc2Cl)c(NO)c[nH+]1: N, 213.2
O=Cc1ncc(NO)c(S(=O)(=O)Nc2csnc2Cl)[nH+]1: N, 212.9
O=Cc1ncc(NO)c(S(=O)(=O)Nc2cs[nH+]c2Cl)n1: N, 212.3
O=S(=O)(Nc1csnc1Cl)c1nc(C=[OH+])ncc1NO: O, 206.6
O=Cc1ncc([NH2+]O)c(S(=O)(=O)Nc2csnc2Cl)n1: N, 195.0
O=Cc1ncc(NO)c(S(=O)(=[OH+])Nc2csnc2Cl)n1: O, 193.3

O=Cc1ncccc1CNO:

O=Cc1[nH+]cccc1CNO: N, 222.1
O=Cc1ncccc1C[NH2+]O: N, 217.7

O=Cc1ncnc(F)n1:

O=Cc1nc(F)nc[nH+]1: N, 197.7
O=Cc1ncnc(F)[nH+]1: N, 193.5
O=Cc1nc[nH+]c(F)n1: N, 188.0
[OH+]=Cc1ncnc(F)n1: O, 181.0